## Calculated conformers (isolated molecules, atoms numbered as in the SMILES, hydrogens last, from a machine-learned potential, ±0.4 kJ/mol)

### CC#CCC(=N)OCP(C)C

{"conformer": "1", "shape": "C3-C4-C5-N6 0°; C4-C5-O7-C8 180°; C5-O7-C8-P9 -180°; O7-C8-P9-C10 -51°", "relative_energy_kj_per_mol": 0.00}
{"conformer": "2", "shape": "C3-C4-C5-N6 -1°; C4-C5-O7-C8 -180°; C5-O7-C8-P9 103°; O7-C8-P9-C10 52°", "relative_energy_kj_per_mol": 0.57}
{"conformer": "3", "shape": "C3-C4-C5-N6 -1°; C4-C5-O7-C8 179°; C5-O7-C8-P9 177°; O7-C8-P9-C10 173°", "relative_energy_kj_per_mol": 4.70}
{"conformer": "4", "shape": "C3-C4-C5-N6 4°; C4-C5-O7-C8 -180°; C5-O7-C8-P9 -180°; O7-C8-P9-C10 76°", "relative_energy_kj_per_mol": 4.84}

### CC#CCOC(=N)CB(O)O

{"conformer": "1", "shape": "C3-C4-O5-C6 -177°; C4-O5-C6-N7 1°; O5-C6-C8-B9 -55°; C6-C8-B9-O10 33°; C8-B9-O10-H20 -1°", "relative_energy_kj_per_mol": 0.00}
{"conformer": "2", "shape": "C3-C4-O5-C6 -179°; C4-O5-C6-N7 -1°; O5-C6-C8-B9 95°; C6-C8-B9-O10 20°; C8-B9-O10-H20 -2°", "relative_energy_kj_per_mol": 9.77}
{"conformer": "3", "shape": "C3-C4-O5-C6 81°; C4-O5-C6-N7 13°; O5-C6-C8-B9 73°; C6-C8-B9-O10 164°; C8-B9-O10-H20 -1°", "relative_energy_kj_per_mol": 13.55}

### CC#CCOC(=N)CC(=O)OC

{"conformer": "1", "shape": "C3-C4-O5-C6 179°; C4-O5-C6-N7 0°; O5-C6-C8-C9 -180°; C6-C8-C9-O10 0°; C8-C9-O11-C12 180°; hydrogen bond N7-H···O10 2.05 Å", "relative_energy_kj_per_mol": 0.00}
{"conformer": "2", "shape": "C3-C4-O5-C6 -81°; C4-O5-C6-N7 -4°; O5-C6-C8-C9 178°; C6-C8-C9-O10 0°; C8-C9-O11-C12 -180°; hydrogen bond N7-H···O10 2.05 Å", "relative_energy_kj_per_mol": 2.46}
{"conformer": "3", "shape": "C3-C4-O5-C6 -179°; C4-O5-C6-N7 -1°; O5-C6-C8-C9 148°; C6-C8-C9-O10 -110°; C8-C9-O11-C12 -179°", "relative_energy_kj_per_mol": 5.73}
{"conformer": "4", "shape": "C3-C4-O5-C6 177°; C4-O5-C6-N7 3°; O5-C6-C8-C9 59°; C6-C8-C9-O10 -140°; C8-C9-O11-C12 -180°", "relative_energy_kj_per_mol": 6.04}
{"conformer": "5", "shape": "C3-C4-O5-C6 -180°; C4-O5-C6-N7 4°; O5-C6-C8-C9 75°; C6-C8-C9-O10 17°; C8-C9-O11-C12 -178°", "relative_energy_kj_per_mol": 6.18}

### CC#CCOC(=N)CC(N)=O

{"conformer": "1", "shape": "C3-C4-O5-C6 175°; C4-O5-C6-N7 2°; O5-C6-C8-C9 73°; C6-C8-C9-N10 -52°; C8-C9-N10-H20 9°", "relative_energy_kj_per_mol": 0.00}
{"conformer": "2", "shape": "C3-C4-O5-C6 174°; C4-O5-C6-N7 2°; O5-C6-C8-C9 72°; C6-C8-C9-N10 -49°; C8-C9-N10-H20 179°", "relative_energy_kj_per_mol": 0.01}
{"conformer": "3", "shape": "C3-C4-O5-C6 -179°; C4-O5-C6-N7 -1°; O5-C6-C8-C9 154°; C6-C8-C9-N10 -127°; C8-C9-N10-H20 7°; hydrogen bond N7-H···O11 2.13 Å", "relative_energy_kj_per_mol": 4.03}
{"conformer": "4", "shape": "C3-C4-O5-C6 -180°; C4-O5-C6-N7 -2°; O5-C6-C8-C9 158°; C6-C8-C9-N10 -137°; C8-C9-N10-H20 -180°; hydrogen bond N7-H···O11 2.09 Å", "relative_energy_kj_per_mol": 4.08}
{"conformer": "5", "shape": "C3-C4-O5-C6 180°; C4-O5-C6-N7 0°; O5-C6-C8-C9 180°; C6-C8-C9-N10 -180°; C8-C9-N10-H20 -179°; hydrogen bond N7-H···O11 2.01 Å", "relative_energy_kj_per_mol": 5.73}

### CC#CCOC(=N)CCC

{"conformer": "1", "shape": "C3-C4-O5-C6 -179°; C4-O5-C6-N7 0°; O5-C6-C8-C9 -60°; C6-C8-C9-C10 -60°", "relative_energy_kj_per_mol": 0.00}
{"conformer": "2", "shape": "C3-C4-O5-C6 79°; C4-O5-C6-N7 7°; O5-C6-C8-C9 61°; C6-C8-C9-C10 58°", "relative_energy_kj_per_mol": 0.82}
{"conformer": "3", "shape": "C3-C4-O5-C6 180°; C4-O5-C6-N7 0°; O5-C6-C8-C9 67°; C6-C8-C9-C10 -179°", "relative_energy_kj_per_mol": 1.35}
{"conformer": "4", "shape": "C3-C4-O5-C6 -178°; C4-O5-C6-N7 -1°; O5-C6-C8-C9 -101°; C6-C8-C9-C10 61°", "relative_energy_kj_per_mol": 3.33}

### CC#CCOC(=N)CCC#N

{"conformer": "1", "shape": "C3-C4-O5-C6 179°; C4-O5-C6-N7 0°; O5-C6-C8-C9 54°; C6-C8-C9-C10 -180°", "relative_energy_kj_per_mol": 0.00}
{"conformer": "2", "shape": "C3-C4-O5-C6 179°; C4-O5-C6-N7 2°; O5-C6-C8-C9 54°; C6-C8-C9-C10 63°", "relative_energy_kj_per_mol": 0.36}
{"conformer": "3", "shape": "C3-C4-O5-C6 180°; C4-O5-C6-N7 1°; O5-C6-C8-C9 56°; C6-C8-C9-C10 64°", "relative_energy_kj_per_mol": 0.37}
{"conformer": "4", "shape": "C3-C4-O5-C6 -70°; C4-O5-C6-N7 2°; O5-C6-C8-C9 179°; C6-C8-C9-C10 179°", "relative_energy_kj_per_mol": 0.88}
{"conformer": "5", "shape": "C3-C4-O5-C6 -70°; C4-O5-C6-N7 3°; O5-C6-C8-C9 -180°; C6-C8-C9-C10 -180°", "relative_energy_kj_per_mol": 0.90}